Heats of reaction, computed (isolated molecules, 298.15 K, ±0.05 eV):

reaction: type; ΔH (eV); Gibbs energy of reaction (eV)
N#CC#Cn1nnc2nc(F)cc(C(=O)c3noc4c3SCC4)c21 + [H][H] -> N#CC=Cn1nnc2nc(F)cc(C(=O)c3noc4c3SCC4)c21: hydrogenation of the C#C bond to C=C; -2.225; -1.851
N#CC#Cn1nnc2nc(F)cc(C(=O)c3noc4c3SCC4)c21 + C -> C#N + CC#Cn1nnc2nc(F)cc(C(=O)c3noc4c3SCC4)c21: exchange of groups with methane; 0.190; 0.133
N#CC#Cn1nnc2nc(F)cc(C(=O)c3noc4c3SCC4)c21 + NO -> N#CC#Cn1nnc2nc(F)cc(C(=NO)c3noc4c3SCC4)c21 + O: oxime formation; -0.630; -0.542
N#CC#Cn1nnc2nc(F)cc(C(=O)c3noc4c3SCC4)c21 + [H][H] -> N#CC#Cn1nnc2nc(F)cc(C(O)c3noc4c3SCC4)c21: hydrogenation of the C=O bond; -0.729; -0.353